Proton affinities, computed (isolated molecules, 298.15 K, ±2 kJ/mol)

**Cc1ccc(CC(O)O)cc1**

| ion formed | atom | proton affinity (kJ/mol) |
| --- | --- | --- |
| Cc1ccc(CC(O)[OH2+])cc1 | O | 818.3 |

**N#CC(O)(O)Cc1ccc(N)cc1**

| ion formed | atom | proton affinity (kJ/mol) |
| --- | --- | --- |
| N#CC(O)(O)Cc1ccc([NH3+])cc1 | N | 872.9 |
| [NH+]#CC(O)(O)Cc1ccc(N)cc1 | N | 804.9 |
| N#CC(O)([OH2+])Cc1ccc(N)cc1 | O | 774.5 |

**N#CCC(O)(O)CCO**

| ion formed | atom | proton affinity (kJ/mol) |
| --- | --- | --- |
| N#CCC(O)(O)CC[OH2+] | O | 825.8 |
| [NH+]#CCC(O)(O)CCO | N | 814.6 |
| N#CCC(O)([OH2+])CCO | O | 814.4 |

**N#CCC(O)(O)Cc1ccc(Cl)cc1**

| ion formed | atom | proton affinity (kJ/mol) |
| --- | --- | --- |
| [NH+]#CCC(O)(O)Cc1ccc(Cl)cc1 | N | 814.9 |

**N#CCC(O)O**

| ion formed | atom | proton affinity (kJ/mol) |
| --- | --- | --- |
| [NH+]#CCC(O)O | N | 799.0 |
| N#CCC(O)[OH2+] | O | 736.4 |

**N#CCCC(O)(O)[SiH3]**

| ion formed | atom | proton affinity (kJ/mol) |
| --- | --- | --- |
| [NH+]#CCCC(O)(O)[SiH3] | N | 822.0 |
| N#CCCC(O)([OH2+])[SiH3] | O | 805.2 |